Computed effects of one substituent (isolated molecules, 298.15 K, ±2 kJ/mol)

Bond dissociation enthalpy

substituent: molecule | product | bond dissociation enthalpy (kJ/mol)
H: COC(=O)NCS(C)(=O)=O | [CH3] + CS(=O)(=O)CNC([O])=O | 374.9
phenyl: CS(=O)(=O)CNC(=O)OCc1ccccc1 | CS(=O)(=O)CNC([O])=O + [CH2]c1ccccc1 | 334.3
amino: CS(=O)(=O)CNC(=O)OCN | CS(=O)(=O)CNC([O])=O + [CH2]N | 380.8
methoxy: COCOC(=O)NCS(C)(=O)=O | [CH2]OC + CS(=O)(=O)CNC([O])=O | 385.4
cyclopropyl: CS(=O)(=O)CNC(=O)OCC1CC1 | CS(=O)(=O)CNC([O])=O + [CH2]C1CC1 | 374.4
nitro: CS(=O)(=O)CNC(=O)OC[N+](=O)[O-] | CS(=O)(=O)CNC([O])=O + [CH2][N+](=O)[O-] | 379.1
methoxycarbonyl: COC(=O)COC(=O)NCS(C)(=O)=O | [CH2]C(=O)OC + CS(=O)(=O)CNC([O])=O | 364.3
benzyl: CS(=O)(=O)CNC(=O)OCCc1ccccc1 | CS(=O)(=O)CNC([O])=O + [CH2]Cc1ccccc1 | 387.8
ethynyl: C#CCOC(=O)NCS(C)(=O)=O | C#C[CH2] + CS(=O)(=O)CNC([O])=O | 321.4
tert-butyl: CC(C)(C)COC(=O)NCS(C)(=O)=O | [CH2]C(C)(C)C + CS(=O)(=O)CNC([O])=O | 389.6
fluoro: CS(=O)(=O)CNC(=O)OCF | CS(=O)(=O)CNC([O])=O + [CH2]F | 403.4
vinyl: C=CCOC(=O)NCS(C)(=O)=O | [CH2]C=C + CS(=O)(=O)CNC([O])=O | 319.9
trifluoromethyl: CS(=O)(=O)CNC(=O)OCC(F)(F)F | CS(=O)(=O)CNC([O])=O + [CH2]C(F)(F)F | 375.8
cyano: CS(=O)(=O)CNC(=O)OCC#N | CS(=O)(=O)CNC([O])=O + [CH2]C#N | 328.4
formyl: CS(=O)(=O)CNC(=O)OCC=O | CS(=O)(=O)CNC([O])=O + [CH2]C=O | 349.8
hydroxy: CS(=O)(=O)CNC(=O)OCO | CS(=O)(=O)CNC([O])=O + [CH2]O | 399.2
hydroxymethyl: CS(=O)(=O)CNC(=O)OCCO | CS(=O)(=O)CNC([O])=O + [CH2]CO | 391.9
chloro: CS(=O)(=O)CNC(=O)OCCl | CS(=O)(=O)CNC([O])=O + [CH2]Cl | 368.3
isopropyl: CC(C)COC(=O)NCS(C)(=O)=O | [CH2]C(C)C + CS(=O)(=O)CNC([O])=O | 387.3
mercapto: CS(=O)(=O)CNC(=O)OCS | CS(=O)(=O)CNC([O])=O + [CH2]S | 356.2

Deprotonation enthalpy

substituent: molecule | product | deprotonation enthalpy (kJ/mol)
bromo: NC(C(=O)NCBr)[N+](=O)[O-] | NC(C(=O)[N-]CBr)[N+](=O)[O-] | 1391.6
nitro: NC(C(=O)NC[N+](=O)[O-])[N+](=O)[O-] | NC(C(=O)[N-]C[N+](=O)[O-])[N+](=O)[O-] | 1378.1
hydroxy: NC(C(=O)NCO)[N+](=O)[O-] | NC(C(=O)[N-]CO)[N+](=O)[O-] | 1416.9
acetamido: CC(=O)NCNC(=O)C(N)[N+](=O)[O-] | CC(=O)NC[N-]C(=O)C(N)[N+](=O)[O-] | 1414.0
chloro: NC(C(=O)NCCl)[N+](=O)[O-] | NC(C(=O)[N-]CCl)[N+](=O)[O-] | 1404.2
propargyl: C#CCCNC(=O)C(N)[N+](=O)[O-] | C#CCC[N-]C(=O)C(N)[N+](=O)[O-] | 1432.3
methoxy: COCNC(=O)C(N)[N+](=O)[O-] | COC[N-]C(=O)C(N)[N+](=O)[O-] | 1435.2
acetoxy: CC(=O)OCNC(=O)C(N)[N+](=O)[O-] | CC(=O)OC[N-]C(=O)C(N)[N+](=O)[O-] | 1426.1
acetyl: CC(=O)CNC(=O)C(N)[N+](=O)[O-] | CC(=O)C[N-]C(=O)C(N)[N+](=O)[O-] | 1414.1
aminomethyl: NCCNC(=O)C(N)[N+](=O)[O-] | NCC[N-]C(=O)C(N)[N+](=O)[O-] | 1430.3
trifluoromethyl: NC(C(=O)NCC(F)(F)F)[N+](=O)[O-] | NC(C(=O)[N-]CC(F)(F)F)[N+](=O)[O-] | 1394.5
cyano: N#CCNC(=O)C(N)[N+](=O)[O-] | N#CC[N-]C(=O)C(N)[N+](=O)[O-] | 1377.7
cyclopropyl: NC(C(=O)NCC1CC1)[N+](=O)[O-] | NC(C(=O)[N-]CC1CC1)[N+](=O)[O-] | 1443.1
amino: NCNC(=O)C(N)[N+](=O)[O-] | NC[N-]C(=O)C(N)[N+](=O)[O-] | 1430.7
ethyl: CCCNC(=O)C(N)[N+](=O)[O-] | CCC[N-]C(=O)C(N)[N+](=O)[O-] | 1441.4
methyl: CCNC(=O)C(N)[N+](=O)[O-] | CC[N-]C(=O)C(N)[N+](=O)[O-] | 1442.5
isopropyl: CC(C)CNC(=O)C(N)[N+](=O)[O-] | CC(C)C[N-]C(=O)C(N)[N+](=O)[O-] | 1441.9
fluoro: NC(C(=O)NCF)[N+](=O)[O-] | NC(C(=O)[N-]CF)[N+](=O)[O-] | 1411.2
benzyl: NC(C(=O)NCCc1ccccc1)[N+](=O)[O-] | NC(C(=O)[N-]CCc1ccccc1)[N+](=O)[O-] | 1433.7
methoxycarbonyl: COC(=O)CNC(=O)C(N)[N+](=O)[O-] | COC(=O)C[N-]C(=O)C(N)[N+](=O)[O-] | 1424.7